Calculated bond dissociation enthalpies (gas phase, 298.15 K, ±0.7 kcal/mol)

COC(C)(OC(=O)c1nn[nH]c1OB(O)O)[Si](C)(C)CO:

| bond | radicals formed | bond dissociation enthalpy (kcal/mol) |
| --- | --- | --- |
| B-O | COC(C)(OC(=O)c1nn[nH]c1O[B]O)[Si](C)(C)CO + [OH] (hydroxyl radical) | 152.5 |
| O-H | COC(C)(OC(=O)c1nn[nH]c1OB([O])O)[Si](C)(C)CO + [H] (hydrogen atom) | 120.0 |
| C-O | COC(C)(OC(=O)c1[c][nH]nn1)[Si](C)(C)CO + [O]B(O)O | 118.3 |
| C-C | COC(C)(O[C]=O)[Si](C)(C)CO + OB(O)Oc1[c]nn[nH]1 | 111.2 |
| B-O | COC(C)(OC(=O)c1nn[nH]c1[O])[Si](C)(C)CO + O[B]O | 110.7 |
| C-H | [CH2]C(OC)(OC(=O)c1nn[nH]c1OB(O)O)[Si](C)(C)CO + [H] (hydrogen atom) | 101.0 |
| C-H | [CH2][Si](C)(CO)C(C)(OC)OC(=O)c1nn[nH]c1OB(O)O + [H] (hydrogen atom) | 100.6 |
| N-H | COC(C)(OC(=O)C1=C(OB(O)O)[N]N=N1)[Si](C)(C)CO + [H] (hydrogen atom) | 100.4 |
| C-H | [CH2]OC(C)(OC(=O)c1nn[nH]c1OB(O)O)[Si](C)(C)CO + [H] (hydrogen atom) | 97.2 |
| O-H | COC(C)(OC(=O)c1nn[nH]c1OB(O)O)[Si](C)(C)C[O] + [H] (hydrogen atom) | 96.2 |
| C-Si | COC(C)(OC(=O)c1nn[nH]c1OB(O)O)[Si](C)CO + [CH3] (methyl radical) | 91.8 |
| C-O | [CH2][Si](C)(C)C(C)(OC)OC(=O)c1nn[nH]c1OB(O)O + [OH] (hydroxyl radical) | 87.8 |
| C-H | COC(C)(OC(=O)c1nn[nH]c1OB(O)O)[Si](C)(C)[CH]O + [H] (hydrogen atom) | 86.1 |
| C-Si | COC(C)(OC(=O)c1nn[nH]c1OB(O)O)[Si](C)C + [CH2]O | 84.2 |
| C-O | CO[C](C)[Si](C)(C)CO + [O]C(=O)c1nn[nH]c1OB(O)O | 84.1 |
| C-C | CO[C](OC(=O)c1nn[nH]c1OB(O)O)[Si](C)(C)CO + [CH3] (methyl radical) | 83.4 |
| C-Si | CO[C](C)OC(=O)c1nn[nH]c1OB(O)O + C[Si](C)CO | 83.0 |
| C-O | COC(C)([O])[Si](C)(C)CO + O=[C]c1nn[nH]c1OB(O)O | 80.1 |
| C-O | C[O] (methoxy radical) + C[C](OC(=O)c1nn[nH]c1OB(O)O)[Si](C)(C)CO | 78.3 |
| C-O | [CH3] (methyl radical) + CC([O])(OC(=O)c1nn[nH]c1OB(O)O)[Si](C)(C)CO | 69.8 |

COC(C)C(=NO)c1cnn(C=NO)n1:

| bond | radicals formed | bond dissociation enthalpy (kcal/mol) |
| --- | --- | --- |
| C-H | COC(C)C(=NO)c1[c]nn(C=NO)n1 + [H] (hydrogen atom) | 120.7 |
| C-C | COC(C)[C]=NO + ON=Cn1n[c]cn1 | 118.3 |
| C-H | COC(C)C(=NO)c1cnn([C]=NO)n1 + [H] (hydrogen atom) | 110.9 |
| C-H | [CH2]C(OC)C(=NO)c1cnn(C=NO)n1 + [H] (hydrogen atom) | 102.7 |
| C-H | [CH2]OC(C)C(=NO)c1cnn(C=NO)n1 + [H] (hydrogen atom) | 96.4 |
| C-N | COC(C)C(=NO)C1=N[N]N=C1 + [CH]=NO | 94.7 |
| C-C | C[CH]OC + ON=[C]c1cnn(C=NO)n1 | 93.1 |
| O-H | COC(C)C(=NO)c1cnn(C=N[O])n1 + [H] (hydrogen atom) | 86.4 |
| C-H | CO[C](C)C(=NO)c1cnn(C=NO)n1 + [H] (hydrogen atom) | 84.8 |
| C-O | [CH3] (methyl radical) + CC([O])C(=NO)c1cnn(C=NO)n1 | 84.5 |
| O-H | COC(C)C(=N[O])c1cnn(C=NO)n1 + [H] (hydrogen atom) | 83.2 |
| C-C | CO[CH]C(=NO)c1cnn(C=NO)n1 + [CH3] (methyl radical) | 76.4 |
| C-O | C[O] (methoxy radical) + C[CH]C(=NO)c1cnn(C=NO)n1 | 72.6 |
| N-O | COC(C)C(=NO)c1cnn(C=[N])n1 + [OH] (hydroxyl radical) | 64.5 |
| N-O | COC(C)C(=[N])c1cnn(C=NO)n1 + [OH] (hydroxyl radical) | 63.0 |

COC(C)N(N)c1nnnc(Cl)c1C#Cc1nnsn1:

| bond | radicals formed | bond dissociation enthalpy (kcal/mol) |
| --- | --- | --- |
| C-C | COC(C)N(N)c1[c]c(Cl)nnn1 + [C]#Cc1nnsn1 | 137.2 |
| C-C | [C]#Cc1c(Cl)nnnc1N(N)C(C)OC + [c]1nnsn1 | 132.3 |
| C-H | [CH2]C(OC)N(N)c1nnnc(Cl)c1C#Cc1nnsn1 + [H] (hydrogen atom) | 102.9 |
| C-H | CO[C](C)N(N)c1nnnc(Cl)c1C#Cc1nnsn1 + [H] (hydrogen atom) | 97.4 |
| C-H | [CH2]OC(C)N(N)c1nnnc(Cl)c1C#Cc1nnsn1 + [H] (hydrogen atom) | 97.1 |
| C-Cl | COC(C)N(N)c1nnn[c]c1C#Cc1nnsn1 + [Cl] (chlorine atom) | 90.9 |
| C-N | COC(C)[N]N + Clc1nnn[c]c1C#Cc1nnsn1 | 86.0 |
| C-O | C[O] (methoxy radical) + C[CH]N(N)c1nnnc(Cl)c1C#Cc1nnsn1 | 85.3 |
| C-C | CO[CH]N(N)c1nnnc(Cl)c1C#Cc1nnsn1 + [CH3] (methyl radical) | 84.7 |
| C-O | [CH3] (methyl radical) + CC([O])N(N)c1nnnc(Cl)c1C#Cc1nnsn1 | 84.4 |
| N-H | COC(C)N([NH])c1nnnc(Cl)c1C#Cc1nnsn1 + [H] (hydrogen atom) | 81.9 |
| N-N | COC(C)[N]c1nnnc(Cl)c1C#Cc1nnsn1 + [NH2] (amino radical) | 62.5 |
| C-N | C[CH]OC + N[N]c1nnnc(Cl)c1C#Cc1nnsn1 | 59.9 |